## Conformers (computed, gas phase, atoms numbered as in the SMILES, hydrogens last, ±0.1 kcal/mol)

### CS(=O)(=O)COC(=O)CC(F)F

| conformer | shape | ΔE (kcal/mol) |
| --- | --- | --- |
| 1 | C1-S2-C5-O6 -109°; S2-C5-O6-C7 74°; C5-O6-C7-O8 6°; O6-C7-C9-C10 -161°; C7-C9-C10-F11 -173° | 0.00 |
| 2 | C1-S2-C5-O6 -66°; S2-C5-O6-C7 98°; C5-O6-C7-O8 0°; O6-C7-C9-C10 148°; C7-C9-C10-F11 177° | 0.09 |
| 3 | C1-S2-C5-O6 65°; S2-C5-O6-C7 91°; C5-O6-C7-O8 17°; O6-C7-C9-C10 76°; C7-C9-C10-F11 -76° | 0.22 |
| 4 | C1-S2-C5-O6 66°; S2-C5-O6-C7 98°; C5-O6-C7-O8 10°; O6-C7-C9-C10 -157°; C7-C9-C10-F11 71° | 0.26 |
| 5 | C1-S2-C5-O6 79°; S2-C5-O6-C7 -92°; C5-O6-C7-O8 1°; O6-C7-C9-C10 150°; C7-C9-C10-F11 -69° | 0.54 |

### CS(=O)(=O)COC(=O)CCC(=O)O

| conformer | shape | ΔE (kcal/mol) |
| --- | --- | --- |
| 1 | C1-S2-C5-O6 63°; S2-C5-O6-C7 -100°; C5-O6-C7-O8 0°; O6-C7-C9-C10 -161°; C7-C9-C10-C11 65° | 0.00 |
| 2 | C1-S2-C5-O6 -107°; S2-C5-O6-C7 76°; C5-O6-C7-O8 3°; O6-C7-C9-C10 180°; C7-C9-C10-C11 177° | 2.67 |
| 3 | C1-S2-C5-O6 -108°; S2-C5-O6-C7 75°; C5-O6-C7-O8 7°; O6-C7-C9-C10 86°; C7-C9-C10-C11 -178° | 2.69 |
| 4 | C1-S2-C5-O6 -64°; S2-C5-O6-C7 -100°; C5-O6-C7-O8 -9°; O6-C7-C9-C10 180°; C7-C9-C10-C11 -179° | 2.70 |
| 5 | C1-S2-C5-O6 75°; S2-C5-O6-C7 -94°; C5-O6-C7-O8 3°; O6-C7-C9-C10 91°; C7-C9-C10-C11 178° | 4.08 |

### CS(=O)(=O)COC(=O)CCN

| conformer | shape | ΔE (kcal/mol) |
| --- | --- | --- |
| 1 | C1-S2-C5-O6 -71°; S2-C5-O6-C7 93°; C5-O6-C7-O8 6°; O6-C7-C9-C10 42°; C7-C9-C10-N11 48°; hydrogen bond N11-H···O4 2.28 Å | 0.00 |
| 2 | C1-S2-C5-O6 -67°; S2-C5-O6-C7 97°; C5-O6-C7-O8 4°; O6-C7-C9-C10 58°; C7-C9-C10-N11 55° | 0.19 |
| 3 | C1-S2-C5-O6 -106°; S2-C5-O6-C7 76°; C5-O6-C7-O8 3°; O6-C7-C9-C10 93°; C7-C9-C10-N11 -72°; hydrogen bond N11-H···O4 2.20 Å | 1.45 |
| 4 | C1-S2-C5-O6 -65°; S2-C5-O6-C7 -100°; C5-O6-C7-O8 -9°; O6-C7-C9-C10 172°; C7-C9-C10-N11 -64° | 1.79 |
| 5 | C1-S2-C5-O6 64°; S2-C5-O6-C7 102°; C5-O6-C7-O8 10°; O6-C7-C9-C10 60°; C7-C9-C10-N11 62°; hydrogen bond N11-H···O3 2.24 Å | 2.13 |

### CS(=O)(=O)COC(=O)CCO

| conformer | shape | ΔE (kcal/mol) |
| --- | --- | --- |
| 1 | C1-S2-C5-O6 -81°; S2-C5-O6-C7 88°; C5-O6-C7-O8 10°; O6-C7-C9-C10 50°; C7-C9-C10-O11 50°; hydrogen bond O11-H···O3 2.00 Å | 0.00 |
| 2 | C1-S2-C5-O6 60°; S2-C5-O6-C7 97°; C5-O6-C7-O8 13°; O6-C7-C9-C10 96°; C7-C9-C10-O11 -65°; hydrogen bond O11-H···O4 1.95 Å | 0.13 |
| 3 | C1-S2-C5-O6 108°; S2-C5-O6-C7 -76°; C5-O6-C7-O8 -4°; O6-C7-C9-C10 -178°; C7-C9-C10-O11 -63°; hydrogen bond O11-H···O8 2.24 Å | 1.89 |
| 4 | C1-S2-C5-O6 -66°; S2-C5-O6-C7 -99°; C5-O6-C7-O8 -9°; O6-C7-C9-C10 -179°; C7-C9-C10-O11 -63°; hydrogen bond O11-H···O8 2.24 Å | 2.06 |
| 5 | C1-S2-C5-O6 -61°; S2-C5-O6-C7 100°; C5-O6-C7-O8 2°; O6-C7-C9-C10 136°; C7-C9-C10-O11 -63° | 2.76 |

### CS(=O)(=O)COC(=O)CCl

| conformer | shape | ΔE (kcal/mol) |
| --- | --- | --- |
| 1 | C1-S2-C5-O6 -106°; S2-C5-O6-C7 75°; C5-O6-C7-O8 7°; O6-C7-C9-Cl10 -166° | 0.00 |
| 2 | C1-S2-C5-O6 -88°; S2-C5-O6-C7 86°; C5-O6-C7-O8 0°; O6-C7-C9-Cl10 -179° | 0.20 |
| 3 | C1-S2-C5-O6 59°; S2-C5-O6-C7 98°; C5-O6-C7-O8 10°; O6-C7-C9-Cl10 38° | 0.48 |
| 4 | C1-S2-C5-O6 67°; S2-C5-O6-C7 101°; C5-O6-C7-O8 11°; O6-C7-C9-Cl10 -169° | 0.65 |
| 5 | C1-S2-C5-O6 -58°; S2-C5-O6-C7 180°; C5-O6-C7-O8 3°; O6-C7-C9-Cl10 62° | 1.06 |

### CS(=O)(=O)COC(=O)Cc1ccccc1

| conformer | shape | ΔE (kcal/mol) |
| --- | --- | --- |
| 1 | C1-S2-C5-O6 -65°; S2-C5-O6-C7 99°; C5-O6-C7-O8 8°; O6-C7-C9-C10 85°; C7-C9-C10-C11 94° | 0.00 |
| 2 | C1-S2-C5-O6 54°; S2-C5-O6-C7 95°; C5-O6-C7-O8 14°; O6-C7-C9-C10 55°; C7-C9-C10-C11 -115° | 0.74 |
| 3 | C1-S2-C5-O6 98°; S2-C5-O6-C7 -81°; C5-O6-C7-O8 0°; O6-C7-C9-C10 80°; C7-C9-C10-C11 80° | 2.05 |